Computed bond dissociation enthalpies (isolated molecules, 298.15 K, some bonds left out, ±0.5 kcal/mol)

COC(=O)C1CCN(Cl)CC1:

bond  radicals formed                bond dissociation enthalpy (kcal/mol)
C-H   COC(=O)C1[CH]CN(Cl)CC1 + [H]   101.0
C-O   C[O] + O=[C]C1CCN(Cl)CC1       100.5
C-H   [CH2]OC(=O)C1CCN(Cl)CC1 + [H]  99.5
C-C   CO[C]=O + ClN1CC[CH]CC1        92.7
C-H   COC(=O)[C]1CCN(Cl)CC1 + [H]    91.4
C-O   [CH3] + [O]C(=O)C1CCN(Cl)CC1   87.7
Cl-N  COC(=O)C1CC[N]CC1 + [Cl]       59.6

COC(=O)C1CCN(F)CC1:

bond  radicals formed               bond dissociation enthalpy (kcal/mol)
C-H   COC(=O)C1[CH]CN(F)CC1 + [H]   100.8
C-O   C[O] + O=[C]C1CCN(F)CC1       100.4
C-H   [CH2]OC(=O)C1CCN(F)CC1 + [H]  99.3
C-C   CO[C]=O + FN1CC[CH]CC1        92.3
C-H   COC(=O)[C]1CCN(F)CC1 + [H]    91.3
C-O   [CH3] + [O]C(=O)C1CCN(F)CC1   87.5
F-N   COC(=O)C1CC[N]CC1 + [F]       72.2

COC(=O)C1CCN(N(C)C)CC1:

bond  radicals formed                   bond dissociation enthalpy (kcal/mol)
C-H   COC(=O)C1[CH]CN(N(C)C)CC1 + [H]   101.1
C-O   C[O] + CN(C)N1CCC([C]=O)CC1       100.1
C-H   [CH2]OC(=O)C1CCN(N(C)C)CC1 + [H]  99.2
C-C   CO[C]=O + CN(C)N1CC[CH]CC1        92.9
C-H   [CH2]N(C)N1CCC(C(=O)OC)CC1 + [H]  92.5
C-H   COC(=O)C1C[CH]N(N(C)C)CC1 + [H]   92.0
C-H   COC(=O)[C]1CCN(N(C)C)CC1 + [H]    91.1
C-O   [CH3] + CN(C)N1CCC(C([O])=O)CC1   87.1
C-N   C[N]N1CCC(C(=O)OC)CC1 + [CH3]     63.9
N-N   COC(=O)C1CC[N]CC1 + C[N]C         58.1

COC(=O)C1CCN(O)CC1:

bond  radicals formed               bond dissociation enthalpy (kcal/mol)
C-H   COC(=O)C1[CH]CN(O)CC1 + [H]   100.9
C-O   C[O] + O=[C]C1CCN(O)CC1       100.3
C-H   [CH2]OC(=O)C1CCN(O)CC1 + [H]  99.3
C-H   COC(=O)C1C[CH]N(O)CC1 + [H]   95.3
C-C   CO[C]=O + ON1CC[CH]CC1        92.8
C-H   COC(=O)[C]1CCN(O)CC1 + [H]    91.4
C-O   [CH3] + [O]C(=O)C1CCN(O)CC1   87.6
O-H   COC(=O)C1CCN([O])CC1 + [H]    75.2
N-O   COC(=O)C1CC[N]CC1 + [OH]      63.8

COC(=O)C1CCN(S(C)(=O)=O)CC1:

bond  radicals formed                        bond dissociation enthalpy (kcal/mol)
C-H   [CH2]S(=O)(=O)N1CCC(C(=O)OC)CC1 + [H]  103.5
C-H   COC(=O)C1[CH]CN(S(C)(=O)=O)CC1 + [H]   101.0
C-O   C[O] + CS(=O)(=O)N1CCC([C]=O)CC1       100.4
C-H   [CH2]OC(=O)C1CCN(S(C)(=O)=O)CC1 + [H]  99.6
C-H   COC(=O)C1C[CH]N(S(C)(=O)=O)CC1 + [H]   94.6
C-C   CO[C]=O + CS(=O)(=O)N1CC[CH]CC1        92.6
C-H   COC(=O)[C]1CCN(S(C)(=O)=O)CC1 + [H]    91.5
C-O   [CH3] + CS(=O)(=O)N1CCC(C([O])=O)CC1   87.6
C-S   COC(=O)C1CCN([S](=O)=O)CC1 + [CH3]     73.7
N-S   COC(=O)C1CC[N]CC1 + C[S](=O)=O         72.8

COC(=O)C1CCN(SC)CC1:

bond  radicals formed                bond dissociation enthalpy (kcal/mol)
C-H   COC(=O)C1[CH]CN(SC)CC1 + [H]   101.1
C-O   C[O] + CSN1CCC([C]=O)CC1       100.2
C-H   [CH2]OC(=O)C1CCN(SC)CC1 + [H]  99.4
C-H   [CH2]SN1CCC(C(=O)OC)CC1 + [H]  94.1
C-H   COC(=O)C1C[CH]N(SC)CC1 + [H]   92.9
C-C   CO[C]=O + CSN1CC[CH]CC1        92.8
C-H   COC(=O)[C]1CCN(SC)CC1 + [H]    91.2
C-O   [CH3] + CSN1CCC(C([O])=O)CC1   87.2
N-S   COC(=O)C1CC[N]CC1 + C[S]       62.6
C-S   COC(=O)C1CCN([S])CC1 + [CH3]   58.1